## Tautomeric equilibria (computed, gas phase, 298.15 K, ±0.5 kcal/mol)

| tautomer A | tautomer B | ΔH (A to B) (kcal/mol) | ΔG (A to B) (kcal/mol) |
| --- | --- | --- | --- |
| CC(C)(C)CN=C(O)C(N)Br | CC(C)(C)CNC(=O)C(N)Br | -15.0 | -15.0 |
| CC(C)(C)CNC(O)=C(N)Br | CC(C)(C)CNC(=O)C(N)Br | -23.7 | -24.2 |
| CC(C)(C)CNC(O)C(=N)Br | CC(C)(C)CNC(=O)C(N)Br | -23.9 | -24.3 |
| CS(=O)(=O)CC=CC(O)=CCc1ccccc1 | CS(=O)(=O)CC=CC(=O)CCc1ccccc1 | -10.0 | -9.7 |
| OC(O)=CCc1cccc(Cc2ccccc2)c1 | O=C(O)CCc1cccc(Cc2ccccc2)c1 | -26.5 | -25.8 |
| C=C(O)CCc1cccc(N)c1 | CC(=O)CCc1cccc(N)c1 | -11.9 | -12.3 |
| CC(O)=CCc1cccc(N)c1 | CC(=O)CCc1cccc(N)c1 | -11.0 | -11.2 |
| O=C1CC=CC(=NC(O)=CBr)C1 | O=C(CBr)Nc1cccc(O)c1 | -40.4 | -40.1 |
| O=C1C=CCC(NC(O)=CBr)=C1 | O=C(CBr)Nc1cccc(O)c1 | -37.2 | -36.8 |
| O=C1C=CCC(=NC(O)=CBr)C1 | O=C(CBr)Nc1cccc(O)c1 | -41.7 | -41.4 |
| OC1=CC(=NC(O)=CBr)C=CC1 | O=C(CBr)Nc1cccc(O)c1 | -41.7 | -41.7 |
| C=C(O)Oc1cc(C(C)(C)C)no1 | CC(=O)Oc1cc(C(C)(C)C)no1 | -26.4 | -26.7 |
| NCC=C(O)c1cccc(C(=O)O)c1 | NCCC(=O)c1cccc(C(=O)O)c1 | -7.4 | -7.8 |
| CC(CCc1ccccc1)OC(O)=CP(C)C | CC(CCc1ccccc1)OC(=O)CP(C)C | -23.8 | -24.0 |
| CC(O)=C1CCCC1=C(O)O | CC(=O)C1CCCC1C(=O)O | -29.2 | -28.8 |
| C=C(O)C1CCCC1C(=O)O | CC(=O)C1CCCC1C(=O)O | -10.8 | -11.1 |
| CC(O)=C1CCCC1C(=O)O | CC(=O)C1CCCC1C(=O)O | -7.0 | -7.1 |
| CC(=O)C1CCCC1=C(O)O | CC(=O)C1CCCC1C(=O)O | -20.1 | -20.2 |
| COC(=O)C=C(O)OC(O)=CN | COC(=O)CC(=O)OC(=O)CN | -24.6 | -25.8 |
| COC(O)=CC(=O)OC(=O)CN | COC(=O)CC(=O)OC(=O)CN | -9.0 | -9.3 |
| COC(=O)C=C(O)OC(=O)CN | COC(=O)CC(=O)OC(=O)CN | -5.9 | -6.3 |
| COC(=O)CC(=O)OC(O)=CN | COC(=O)CC(=O)OC(=O)CN | -15.0 | -15.2 |
| CN(C)c1ccc2[nH]c(S(C)(=O)=O)nc2c1 | CN(C)c1ccc2nc(S(C)(=O)=O)[nH]c2c1 | -0.4 | -0.8 |
| C=C(O)NCCCCCC1CC1 | CC(=O)NCCCCCC1CC1 | -25.1 | -25.3 |
| CC(O)=NCCCCCC1CC1 | CC(=O)NCCCCCC1CC1 | -14.2 | -14.7 |